Electron affinities of radicals (calculated, gas phase, 298.15 K, ±0.5 kcal/mol)

| radical | anion | electron affinity (kcal/mol) |
| --- | --- | --- |
| CO[CH]C(=O)C=CCOC(C)=O | CO[CH-]C(=O)C=CCOC(C)=O | 42.9 |
| [CH2]C(=O)OCC=CC(=O)COC | [CH2-]C(=O)OCC=CC(=O)COC | 49.5 |